# Conformers (calculated, isolated molecules, atoms numbered as in the SMILES, hydrogens last, ±0.1 kcal/mol)

## OCCc1ccc(CCO)s1

conformer	shape	ΔE (kcal/mol)
1	H12-O1-C2-C3 -56°; O1-C2-C3-C4 61°; C2-C3-C4-C5 -94°; C6-C7-C8-C9 94°; C7-C8-C9-O10 -61°	0.00
2	H12-O1-C2-C3 57°; O1-C2-C3-C4 -61°; C2-C3-C4-C5 92°; C6-C7-C8-C9 92°; C7-C8-C9-O10 65°	0.34
3	H12-O1-C2-C3 -63°; O1-C2-C3-C4 67°; C2-C3-C4-C5 95°; C6-C7-C8-C9 -92°; C7-C8-C9-O10 -66°	1.24
4	H12-O1-C2-C3 180°; O1-C2-C3-C4 179°; C2-C3-C4-C5 -105°; C6-C7-C8-C9 99°; C7-C8-C9-O10 -61°	1.30
5	H12-O1-C2-C3 -55°; O1-C2-C3-C4 61°; C2-C3-C4-C5 -93°; C6-C7-C8-C9 -93°; C7-C8-C9-O10 -177°	1.58

## CC(C)(C)CSSCCc1ccccc1

conformer	shape	ΔE (kcal/mol)
1	C1-C2-C5-S6 59°; C2-C5-S6-S7 93°; C5-S6-S7-C8 91°; S6-S7-C8-C9 -120°; S7-C8-C9-C10 66°	0.00
2	C1-C2-C5-S6 63°; C2-C5-S6-S7 175°; C5-S6-S7-C8 94°; S6-S7-C8-C9 -110°; S7-C8-C9-C10 69°	0.49
3	C1-C2-C5-S6 -61°; C2-C5-S6-S7 91°; C5-S6-S7-C8 96°; S6-S7-C8-C9 -66°; S7-C8-C9-C10 -178°	0.74
4	C1-C2-C5-S6 179°; C2-C5-S6-S7 91°; C5-S6-S7-C8 87°; S6-S7-C8-C9 68°; S7-C8-C9-C10 180°	0.75
5	C1-C2-C5-S6 178°; C2-C5-S6-S7 117°; C5-S6-S7-C8 -91°; S6-S7-C8-C9 -61°; S7-C8-C9-C10 179°	0.88

## C[S@](=O)c1ccnc(O)c1

conformer	shape	ΔE (kcal/mol)
1	C1-S2-C4-C5 -75°; N7-C8-O9-H16 0°	0.00
2	C1-S2-C4-C5 -75°; N7-C8-O9-H16 -179°	4.19
3	C1-S2-C4-C5 102°; N7-C8-O9-H16 179°	5.45

## COC[C@](O)(C#N)P(C)C

conformer	shape	ΔE (kcal/mol)
1	C1-O2-C3-C4 -177°; O2-C3-C4-O5 54°; C3-C4-O5-H16 -43°; C3-C4-P8-C9 177°; hydrogen bond O5-H···O2 2.17 Å	0.00
2	C1-O2-C3-C4 -179°; O2-C3-C4-O5 52°; C3-C4-O5-H16 -44°; C3-C4-P8-C9 -179°; hydrogen bond O5-H···O2 2.16 Å	0.57
3	C1-O2-C3-C4 173°; O2-C3-C4-O5 -59°; C3-C4-O5-H16 51°; C3-C4-P8-C9 167°; hydrogen bond O5-H···O2 2.26 Å	1.05
4	C1-O2-C3-C4 174°; O2-C3-C4-O5 -57°; C3-C4-O5-H16 43°; C3-C4-P8-C9 -85°; hydrogen bond O5-H···O2 2.20 Å	1.70
5	C1-O2-C3-C4 -179°; O2-C3-C4-O5 -179°; C3-C4-O5-H16 -65°; C3-C4-P8-C9 -177°	2.73

## C=Cc1ccsc1C(F)F

conformer	shape	ΔE (kcal/mol)
1	C1-C2-C3-C4 0°; S6-C7-C8-F9 -121°	0.00
2	C1-C2-C3-C4 -157°; S6-C7-C8-F9 -129°	2.15

## CC(=O)COC(=O)NCN

conformer	shape	ΔE (kcal/mol)
1	C1-C2-C4-O5 -173°; C2-C4-O5-C6 70°; C4-O5-C6-O7 11°; O5-C6-N8-C9 170°; C6-N8-C9-N10 -65°	0.00
2	C1-C2-C4-O5 169°; C2-C4-O5-C6 -74°; C4-O5-C6-O7 -13°; O5-C6-N8-C9 -24°; C6-N8-C9-N10 -65°	0.40
3	C1-C2-C4-O5 171°; C2-C4-O5-C6 -71°; C4-O5-C6-O7 -9°; O5-C6-N8-C9 -177°; C6-N8-C9-N10 -72°	0.65
4	C1-C2-C4-O5 9°; C2-C4-O5-C6 -86°; C4-O5-C6-O7 1°; O5-C6-N8-C9 168°; C6-N8-C9-N10 -75°	1.72
5	C1-C2-C4-O5 173°; C2-C4-O5-C6 -71°; C4-O5-C6-O7 -11°; O5-C6-N8-C9 -172°; C6-N8-C9-N10 -161°	2.69